# Calculated geometry and vibrations of CN(C)CNC(=O)NCCO, C6H15N3O2 (gas phase, Å, at the energy minimum)

26
CN(C)CNC(=O)NCCO C6H15N3O2
C -1.0740 -1.6070 2.0946
N -0.4528 -1.6403 0.7790
C -0.5407 -2.9722 0.2036
C 0.9399 -1.2233 0.8417
N 1.0649 0.1618 1.2246
C 0.7478 1.2042 0.3757
O 1.2299 2.3200 0.5434
N -0.1203 0.8889 -0.6171
C -0.7254 1.9245 -1.4459
C 0.2297 2.5772 -2.4362
O 1.0025 3.6134 -1.8811
H -0.6045 -2.3250 2.7829
H -2.1288 -1.8562 2.0014
H -0.9831 -0.6094 2.5152
H -0.1021 -2.9742 -0.7931
H -1.5858 -3.2627 0.1231
H -0.0210 -3.7240 0.8151
H 1.5037 -1.8137 1.5772
H 1.3720 -1.4045 -0.1464
H 1.8213 0.4002 1.8416
H -0.6317 0.0273 -0.4731
H -1.5247 1.4352 -2.0010
H -1.1684 2.7045 -0.8222
H 0.8606 1.7976 -2.8790
H -0.3602 3.0245 -3.2371
H 1.2512 3.3332 -0.9869

Vibrational wavenumbers, cm⁻¹: 30, 62, 80, 102, 116, 190, 205, 246, 257, 287, 310, 368, 376, 400, 442, 493, 521, 629, 643, 691, 708, 790, 818, 865, 933, 991, 1025, 1063, 1069, 1107, 1121, 1129, 1149, 1195, 1204, 1248, 1264, 1303, 1311, 1324, 1357, 1384, 1404, 1432, 1442, 1458, 1478, 1486, 1495, 1497, 1501, 1512, 1513, 1513, 1523, 1606, 1745, 2957, 2960, 2970, 2993, 3038, 3040, 3074, 3083, 3096, 3104, 3131, 3148, 3501, 3645, 3648
Zero-point energy: 144.1 kcal/mol
Entropy at 298.15 K (vibrations below 60 cm^-1 counted as 60): 460.6 J/(mol K)
Rotational constants (GHz): 2.222, 0.540, 0.484